Calculated conformers (isolated molecules, atoms numbered as in the SMILES, hydrogens last, from a machine-learned potential, ±0.4 kJ/mol):

CC(=O)N[C@@H]1[C@@H](O)[C@@](C)(Cl)N[C@@H]2[C@@H](N)C[C@@]12[N+](=O)[O-]:

conformer: shape, energy above the lowest (kJ/mol)
1: C1-C2-N4-C5 180°; C2-N4-C5-C6 -86°; C5-C6-O7-H26 36°; C12-C13-N14-H33 -87°; C15-C16-N17-O18 111°; N4 on C5 equatorial; O7 on C6 equatorial; C9 on C8 equatorial; Cl10 on C8 axial; C13 on C12 equatorial; C15 on C16 equatorial; N17 on C16 axial; hydrogen bond N4-H···O18 2.10 Å; hydrogen bond O7-H···O3 2.14 Å, 0.00
2: C1-C2-N4-C5 176°; C2-N4-C5-C6 -84°; C5-C6-O7-H26 37°; C12-C13-N14-H33 160°; C15-C16-N17-O18 107°; N4 on C5 equatorial; O7 on C6 equatorial; C9 on C8 equatorial; Cl10 on C8 axial; C13 on C12 equatorial; C15 on C16 equatorial; N17 on C16 axial; hydrogen bond N4-H···O18 2.09 Å; hydrogen bond O7-H···O3 2.13 Å, 6.46
3: C1-C2-N4-C5 174°; C2-N4-C5-C6 -170°; C5-C6-O7-H26 76°; C12-C13-N14-H33 43°; C15-C16-N17-O18 -126°; N4 on C5 equatorial; O7 on C6 equatorial; C9 on C8 equatorial; Cl10 on C8 axial; C13 on C12 equatorial; C15 on C16 equatorial; N17 on C16 axial; hydrogen bond N11-H···O18 2.23 Å, 7.26
4: C1-C2-N4-C5 177°; C2-N4-C5-C6 -171°; C5-C6-O7-H26 76°; C12-C13-N14-H33 60°; C15-C16-N17-O18 56°; N4 on C5 equatorial; O7 on C6 equatorial; C9 on C8 equatorial; Cl10 on C8 axial; C13 on C12 equatorial; C15 on C16 equatorial; N17 on C16 axial; hydrogen bond N11-H···O19 2.26 Å, 9.04

CC(=O)N[C@@H]1[C@@H](O)CCO[C@@H]1O:

1: C1-C2-N4-C5 180°; C2-N4-C5-C6 -82°; C5-C6-O7-H19 -2°; O10-C11-O12-H25 60°; N4 on C5 equatorial; O7 on C6 equatorial; O12 on C11 axial; hydrogen bond O7-H···O3 1.91 Å, 0.00
2: C1-C2-N4-C5 -169°; C2-N4-C5-C6 -137°; C5-C6-O7-H19 -47°; O10-C11-O12-H25 63°; N4 on C5 equatorial; O7 on C6 equatorial; O12 on C11 axial, 9.66
3: C1-C2-N4-C5 -169°; C2-N4-C5-C6 54°; C5-C6-O7-H19 -174°; O10-C11-O12-H25 -138°; N4 on C5 equatorial; O7 on C6 equatorial; O12 on C11 axial; hydrogen bond O12-H···O3 1.74 Å, 13.29
4: C1-C2-N4-C5 179°; C2-N4-C5-C6 -159°; C5-C6-O7-H19 60°; O10-C11-O12-H25 68°; N4 on C5 equatorial; O7 on C6 equatorial; O12 on C11 axial, 14.86
5: C1-C2-N4-C5 6°; C2-N4-C5-C6 -113°; C5-C6-O7-H19 -65°; O10-C11-O12-H25 66°; N4 on C5 equatorial; O7 on C6 equatorial; O12 on C11 axial, 16.49